Reaction energies (calculated, gas phase, 298.15 K, from a machine-learned potential, ±0.6 kcal/mol)

reaction	type	heat of reaction (kcal/mol)
CC(=O)c1sncc1C + ClCl (chlorine) = CC(=O)c1sncc1CCl + Cl (hydrogen chloride)	chlorination of a saturated carbon	-25.9
CC(=O)c1sncc1C + O[N+](=O)[O-] (nitric acid) = CC(=O)c1snc([N+](=O)[O-])c1C + O (water)	nitration of the aromatic ring with nitric acid	-23.5
CC(=O)c1sncc1C + O (water) = Cc1cnsc1C(C)(O)O	hydration of the carbonyl group	-2.7
CC(=O)c1sncc1C + C (methane) = CC (ethane) + Cc1cnsc1C=O	exchange of groups with methane	10.4
CC(=O)c1sncc1C + ClCl (chlorine) = CC(=O)c1snc(Cl)c1C + Cl (hydrogen chloride)	chlorination of the aromatic ring	-29.0
CC(=O)c1sncc1C + NO (hydroxylamine) = CC(=NO)c1sncc1C + O (water)	oxime formation	-10.5
CC(=O)c1sncc1C + ClCl (chlorine) = Cc1cnsc1C(=O)CCl + Cl (hydrogen chloride)	chlorination of a saturated carbon	-23.3
CC(=O)n1ncc(O)n1 + C#N (hydrogen cyanide) = CC(O)(C#N)n1ncc(O)n1	addition of hydrogen cyanide to the carbonyl group	-3.0
CC(=O)n1ncc(O)n1 + ClCl (chlorine) = CC(=O)n1nc(O)c(Cl)n1 + Cl (hydrogen chloride)	chlorination of the aromatic ring	-25.2
CC(=O)n1ncc(O)n1 + NO (hydroxylamine) = CC(=NO)n1ncc(O)n1 + O (water)	oxime formation	-2.8
CC(=O)n1ncc(O)n1 + CO (methanol) = COC(C)(O)n1ncc(O)n1	addition of methanol to the carbonyl group	-7.0
CC(=O)n1ncc(O)n1 + CN (methylamine) = CN=C(C)n1ncc(O)n1 + O (water)	imine formation with methylamine	3.6
CC(=O)n1ncc(O)n1 + O[N+](=O)[O-] (nitric acid) = CC(=O)n1nc(O)c([N+](=O)[O-])n1 + O (water)	nitration of the aromatic ring with nitric acid	-23.4
CC(=O)n1ncc(O)n1 + [H][H] (hydrogen) = CC(O)n1ncc(O)n1	hydrogenation of the C=O bond	-11.6
CC(=O)n1ncc(O)n1 + O (water) = CC(O)(O)n1ncc(O)n1	hydration of the carbonyl group	-2.1
CC(=O)n1nccn1 + NO (hydroxylamine) = CC(=NO)n1nccn1 + O (water)	oxime formation	-4.2
CC(=O)n1nccn1 + CN (methylamine) = CN=C(C)n1nccn1 + O (water)	imine formation with methylamine	2.5
CC(=O)n1nccn1 + O (water) = CC(O)(O)n1nccn1	hydration of the carbonyl group	-3.6
CC(=O)n1nccn1 + [H][H] (hydrogen) = CC(O)n1nccn1	hydrogenation of the C=O bond	-13.4
CC(=O)n1nccn1 + C#N (hydrogen cyanide) = CC(O)(C#N)n1nccn1	addition of hydrogen cyanide to the carbonyl group	-4.6
CC(=O)n1nccn1 + O[N+](=O)[O-] (nitric acid) = CC(=O)n1ncc([N+](=O)[O-])n1 + O (water)	nitration of the aromatic ring with nitric acid	-22.1
CC(=O)n1nccn1 + ClCl (chlorine) = CC(=O)n1ncc(Cl)n1 + Cl (hydrogen chloride)	chlorination of the aromatic ring	-25.9
CC(=O)n1nccn1 + CO (methanol) = COC(C)(O)n1nccn1	addition of methanol to the carbonyl group	-8.5